# Geometry (calculated, gas phase, Å, at the energy minimum)

## C=C/C=C(\C(=O)C=O)c1ccncc1, C11H9NO2

23
C=C/C=C(\C(=O)C=O)c1ccncc1
H -0.672 1.840 -1.675
C 0.612 1.253 1.392
C -0.888 -2.776 0.290
C 0.086 0.942 0.139
N 0.446 3.612 0.957
C 0.158 -0.787 -1.706
H -0.697 -3.153 -0.704
C -0.048 3.309 -0.245
O -0.507 -1.520 -2.410
C 0.766 2.585 1.749
C -0.148 -0.449 -0.292
C -0.627 -1.378 0.565
C -1.372 -3.589 1.240
H -0.306 4.147 -0.880
C 1.456 -0.251 -2.312
H -1.566 -4.632 1.041
H -0.831 -1.055 1.581
O 2.379 0.141 -1.647
H 1.175 2.843 2.717
H 0.921 0.470 2.070
H -1.587 -3.221 2.234
C -0.244 2.009 -0.695
H 1.494 -0.340 -3.410

Rotational constants (GHz): 1.036, 0.501, 0.389

## C=C/C=C(/C(=O)CC#N)C(F)F, C8H7F2NO

19
C=C/C=C(/C(=O)CC#N)C(F)F
F -0.840 -2.759 -0.150
C 0.310 0.036 -1.798
N 1.820 2.896 -0.427
H -0.880 1.835 -1.631
H 0.285 1.807 -2.960
C 0.096 -0.627 -0.497
C -0.924 0.279 2.930
C -0.553 -0.508 1.911
H 0.649 -2.489 -1.446
H -0.425 1.126 0.532
H -0.443 -1.572 2.052
H -1.123 -0.127 3.910
C -0.292 0.053 0.602
O 0.591 -0.593 -2.797
C 0.314 -2.115 -0.485
C 1.078 2.308 -1.090
F 1.235 -2.454 0.458
C 0.136 1.555 -1.913
H -1.032 1.348 2.800

Rotational constants (GHz): 1.077, 0.736, 0.510

## C=C/C=C(/C(=O)CC#N)S(C)(=O)=O, C8H9NO3S

22
C=C/C=C(/C(=O)CC#N)S(C)(=O)=O
H -2.055 0.509 -1.526
C 2.054 -1.199 1.578
S -1.122 -0.408 1.016
H -1.393 1.853 0.434
O 2.133 -1.795 -0.705
C 0.002 -0.234 -1.470
H 1.442 -1.813 2.237
H 3.065 -1.595 1.529
O -0.710 -1.094 2.207
C 0.174 -0.606 -0.182
H -0.223 1.637 1.782
H -1.933 1.220 -3.871
H 0.853 -0.420 -2.119
C 2.076 0.163 2.099
H -0.188 0.616 -3.965
C -1.087 0.763 -3.381
H -1.979 1.449 2.073
C -1.171 1.321 1.355
O -2.358 -0.764 0.387
C 1.488 -1.249 0.161
N 2.079 1.262 2.457
C -1.147 0.384 -2.096

Rotational constants (GHz): 0.919, 0.618, 0.485